## Bonds broken and formed, computed (gas phase, 298.15 K, bond dissociation enthalpies in kJ/mol, machine-learned potential, ±2 kJ/mol)

C#Cc1ccncc1-c1ccccc1 + S → C#CS + c1ccc(-c2cccnc2)cc1
Broken: C-C in C#Cc1ccncc1-c1ccccc1 576, S-H in S 380
Formed: C-S in C#CS 450, C-H in c1ccc(-c2cccnc2)cc1 469
ΔH = 956 - 919 = 37 kJ/mol

COC(=O)c1cc(C#N)no1 + O → N#CO + COC(=O)c1ccno1
Broken: C-C in COC(=O)c1cc(C#N)no1 554, O-H in O 496
Formed: C-O in N#CO 492, C-H in COC(=O)c1ccno1 492
ΔH = 1050 - 984 = 66 kJ/mol

C=CC1CCN(CC)CC1 + CCl → CCN1CCC(C)CC1 + C=CCl
Broken: C-C in C=CC1CCN(CC)CC1 419, C-Cl in CCl 350
Formed: C-C in CCN1CCC(C)CC1 375, C-Cl in C=CCl 396
ΔH = 769 - 771 = -2 kJ/mol